Electron affinities of radicals, computed (gas phase, 298.15 K, machine-learned potential, ±1.9 kJ/mol):

radical: anion, electron affinity (kJ/mol)
- [C]#CCC1CCC1=O: [C-]#CCC1CCC1=O, 311.6
- C#CC[C]1CCC1=O: C#CC[C-]1CCC1=O, 182.6
- C#CCC1C[CH]C1=O: C#CCC1C[CH-]C1=O, 182.9